Weakest bonds of unstable molecules (computed, gas phase, 298.15 K, machine-learned potential, ±0.02 eV):

{"molecule": "OOC1CC(c2ccccc2)CO1", "weakest_bond": "O-O", "bond_dissociation_enthalpy_ev": 1.970}
{"molecule": "CN(Cc1ccc(Cl)cc1)[N+](=O)[O-]", "weakest_bond": "N-N", "bond_dissociation_enthalpy_ev": 2.056}
{"molecule": "COOC1CCCC(Br)C1", "weakest_bond": "O-O", "bond_dissociation_enthalpy_ev": 1.708}
{"molecule": "C#Cc1ccc(C(=O)OO)cc1", "weakest_bond": "O-O", "bond_dissociation_enthalpy_ev": 1.970}